# Calculated enthalpies of homolysis of C#CC1C=CC(F)C=C1 (gas phase, 298.15 K, machine-learned potential, ±0.5 kcal/mol)

bond,radicals formed,enthalpy of homolysis (kcal/mol)
C-C,[C]#C + FC1C=C[CH]C=C1,98.5
C-F,C#CC1C=C[CH]C=C1 + fluorine atom ([F]),89.6
C-H,[C]#CC1C=CC(F)C=C1 + hydrogen atom ([H]),133.4
C-H,C#C[C]1C=CC(F)C=C1 + hydrogen atom ([H]),68.2
C-H,C#CC1[C]=CC(F)C=C1 + hydrogen atom ([H]),111.4
C-H,C#CC1C=[C]C(F)C=C1 + hydrogen atom ([H]),111.6
C-H,C#CC1C=C[C](F)C=C1 + hydrogen atom ([H]),76.5